**Bonds broken and formed, computed (gas phase, 298.15 K, bond dissociation enthalpies in kJ/mol, from a machine-learned potential, ±2 kJ/mol)**

O=Cc1ccc(CO)[nH]1 + C -> CC(=O)c1ccc(CO)[nH]1 + [H][H]
Broken: C-H in O=Cc1ccc(CO)[nH]1 385.1, C-H in C 438.0
Formed: C-C in CC(=O)c1ccc(CO)[nH]1 364.4, H-H in [H][H] 435.4
ΔH = 823.1 - 799.8 = 23.3 kJ/mol